Calculated conformers (gas phase, atoms numbered as in the SMILES, hydrogens last, machine-learned potential, ±0.1 kcal/mol)

**CC(=O)N[C@@H]1C[C@H]1SC[C@H]1C[C@@](Br)(OC(N)=O)C[C@H]2[C@@H]1C[C@H]2N**

| conformer | shape | energy above the lowest (kcal/mol) |
| --- | --- | --- |
| 1 | C1-C2-N4-C5 178°; C2-N4-C5-C6 142°; C6-C7-S8-C9 142°; C7-S8-C9-C10 171°; S8-C9-C10-C11 155°; hydrogen bond N16-H···O3 1.96 Å | 0.00 |
| 2 | C1-C2-N4-C5 -177°; C2-N4-C5-C6 -85°; C6-C7-S8-C9 123°; C7-S8-C9-C10 75°; S8-C9-C10-C11 -62°; hydrogen bond N4-H···O17 2.06 Å | 2.14 |
| 3 | C1-C2-N4-C5 -180°; C2-N4-C5-C6 149°; C6-C7-S8-C9 146°; C7-S8-C9-C10 55°; S8-C9-C10-C11 54° | 5.37 |
| 4 | C1-C2-N4-C5 179°; C2-N4-C5-C6 153°; C6-C7-S8-C9 148°; C7-S8-C9-C10 -165°; S8-C9-C10-C11 64° | 6.13 |
| 5 | C1-C2-N4-C5 -176°; C2-N4-C5-C6 -75°; C6-C7-S8-C9 -67°; C7-S8-C9-C10 -66°; S8-C9-C10-C11 87° | 7.52 |

**FC1(/C=C/[C@@H]2CN[C@@]3(NC[C@@H]4NCCCO4)CSCN[C@H]23)CC1**

| conformer | shape | energy above the lowest (kcal/mol) |
| --- | --- | --- |
| 1 | F1-C2-C3-C4 130°; C3-C4-C5-C6 -134°; N7-C8-N9-C10 70°; C8-N9-C10-C11 179°; N9-C10-C11-N12 -59°; N7 on C8 equatorial; N9 on C8 axial; C5 on C21 equatorial; C10 on C11 axial | 0.00 |
| 2 | F1-C2-C3-C4 -3°; C3-C4-C5-C6 -135°; N7-C8-N9-C10 57°; C8-N9-C10-C11 165°; N9-C10-C11-N12 168°; N7 on C8 equatorial; N9 on C8 axial; C5 on C21 equatorial; C10 on C11 axial | 0.68 |
| 3 | F1-C2-C3-C4 -131°; C3-C4-C5-C6 -133°; N7-C8-N9-C10 36°; C8-N9-C10-C11 59°; N9-C10-C11-N12 173°; N7 on C8 equatorial; N9 on C8 axial; C5 on C21 equatorial; C10 on C11 axial | 1.46 |
| 4 | F1-C2-C3-C4 1°; C3-C4-C5-C6 -137°; N7-C8-N9-C10 78°; C8-N9-C10-C11 -85°; N9-C10-C11-N12 -150°; N7 on C8 equatorial; N9 on C8 axial; C5 on C21 equatorial; C10 on C11 axial; hydrogen bond N7-H···O16 2.00 Å | 1.57 |
| 5 | F1-C2-C3-C4 129°; C3-C4-C5-C6 -137°; N7-C8-N9-C10 80°; C8-N9-C10-C11 -82°; N9-C10-C11-N12 -149°; N7 on C8 equatorial; N9 on C8 axial; C5 on C21 equatorial; C10 on C11 axial; hydrogen bond N7-H···O16 2.02 Å | 2.48 |

**CNc1ccccc1NS(=O)(=O)c1cnc(C(F)(F)F)nc1O**

| conformer | shape | energy above the lowest (kcal/mol) |
| --- | --- | --- |
| 1 | C1-N2-C3-C4 -14°; C7-C8-N9-S10 94°; C8-N9-S10-O11 59°; N9-S10-C13-C14 86°; N15-C16-C17-F18 112°; hydrogen bond N2-H···O11 2.26 Å; hydrogen bond O23-H···O12 1.80 Å | 0.00 |
| 2 | C1-N2-C3-C4 -15°; C7-C8-N9-S10 77°; C8-N9-S10-O11 171°; N9-S10-C13-C14 -83°; N15-C16-C17-F18 -170°; hydrogen bond O23-H···O11 1.79 Å | 0.21 |
| 3 | C1-N2-C3-C4 14°; C7-C8-N9-S10 77°; C8-N9-S10-O11 -174°; N9-S10-C13-C14 83°; N15-C16-C17-F18 15°; hydrogen bond O23-H···O12 1.82 Å | 0.93 |
| 4 | C1-N2-C3-C4 -7°; C7-C8-N9-S10 99°; C8-N9-S10-O11 44°; N9-S10-C13-C14 95°; N15-C16-C17-F18 55°; hydrogen bond N2-H···O11 2.20 Å; hydrogen bond O23-H···O12 1.85 Å | 1.27 |
| 5 | C1-N2-C3-C4 83°; C7-C8-N9-S10 -50°; C8-N9-S10-O11 57°; N9-S10-C13-C14 87°; N15-C16-C17-F18 78°; hydrogen bond O23-H···O12 1.79 Å | 1.86 |

**CCO[C@@H](Cc1ccnnc1)c1nccnc1C(F)F**

| conformer | shape | energy above the lowest (kcal/mol) |
| --- | --- | --- |
| 1 | C1-C2-O3-C4 -179°; C2-O3-C4-C5 169°; O3-C4-C5-C6 -179°; C4-C5-C6-C7 -97°; O3-C4-C12-N13 -59° | 0.00 |
| 2 | C1-C2-O3-C4 -177°; C2-O3-C4-C5 171°; O3-C4-C5-C6 69°; C4-C5-C6-C7 107°; O3-C4-C12-N13 -35° | 0.52 |
| 3 | C1-C2-O3-C4 -73°; C2-O3-C4-C5 173°; O3-C4-C5-C6 65°; C4-C5-C6-C7 -76°; O3-C4-C12-N13 -38° | 1.02 |
| 4 | C1-C2-O3-C4 178°; C2-O3-C4-C5 87°; O3-C4-C5-C6 -177°; C4-C5-C6-C7 -102°; O3-C4-C12-N13 -83° | 1.03 |
| 5 | C1-C2-O3-C4 79°; C2-O3-C4-C5 154°; O3-C4-C5-C6 -63°; C4-C5-C6-C7 -94°; O3-C4-C12-N13 -48° | 1.04 |

**COCCC(=O)/N=C/C(C)=O**

| conformer | shape | energy above the lowest (kcal/mol) |
| --- | --- | --- |
| 1 | C1-O2-C3-C4 178°; O2-C3-C4-C5 -55°; C3-C4-C5-O6 139°; C4-C5-N7-C8 112°; N7-C8-C9-C10 -6° | 0.00 |
| 2 | C1-O2-C3-C4 -176°; O2-C3-C4-C5 60°; C3-C4-C5-O6 65°; C4-C5-N7-C8 102°; N7-C8-C9-C10 -2° | 0.00 |
| 3 | C1-O2-C3-C4 -180°; O2-C3-C4-C5 180°; C3-C4-C5-O6 4°; C4-C5-N7-C8 124°; N7-C8-C9-C10 -2° | 1.00 |

**COCCC(=O)/N=C\C(C)=O**

| conformer | shape | energy above the lowest (kcal/mol) |
| --- | --- | --- |
| 1 | C1-O2-C3-C4 -180°; O2-C3-C4-C5 -180°; C3-C4-C5-O6 20°; C4-C5-N7-C8 99°; N7-C8-C9-C10 167° | 0.00 |
| 2 | C1-O2-C3-C4 171°; O2-C3-C4-C5 -73°; C3-C4-C5-O6 -24°; C4-C5-N7-C8 102°; N7-C8-C9-C10 160° | 0.55 |
| 3 | C1-O2-C3-C4 -174°; O2-C3-C4-C5 71°; C3-C4-C5-O6 107°; C4-C5-N7-C8 106°; N7-C8-C9-C10 170° | 0.68 |
| 4 | C1-O2-C3-C4 -179°; O2-C3-C4-C5 75°; C3-C4-C5-O6 166°; C4-C5-N7-C8 -85°; N7-C8-C9-C10 170° | 1.01 |